Conformers, computed (gas phase, atoms numbered as in the SMILES, hydrogens last, ±0.4 kJ/mol)

NC[C@H]1CCN[C@H]1S(N)(=O)=O

{"conformer": "1", "shape": "H12-N1-C2-C3 137°; N1-C2-C3-C4 -55°; N6-C7-S8-N9 66°; C7-S8-N9-H23 -149°; hydrogen bond N1-H···O11 2.24 Å; hydrogen bond N9-H···N1 2.12 Å", "relative_energy_kj_per_mol": 0.0}
{"conformer": "2", "shape": "H12-N1-C2-C3 69°; N1-C2-C3-C4 177°; N6-C7-S8-N9 -53°; C7-S8-N9-H23 123°; hydrogen bond N1-H···O10 2.29 Å", "relative_energy_kj_per_mol": 3.2}
{"conformer": "3", "shape": "H12-N1-C2-C3 81°; N1-C2-C3-C4 175°; N6-C7-S8-N9 69°; C7-S8-N9-H23 -121°; hydrogen bond N1-H···O11 2.23 Å", "relative_energy_kj_per_mol": 6.1}
{"conformer": "4", "shape": "H12-N1-C2-C3 67°; N1-C2-C3-C4 176°; N6-C7-S8-N9 72°; C7-S8-N9-H23 -119°; hydrogen bond N1-H···O11 2.26 Å", "relative_energy_kj_per_mol": 8.7}
{"conformer": "5", "shape": "H12-N1-C2-C3 -94°; N1-C2-C3-C4 -55°; N6-C7-S8-N9 -69°; C7-S8-N9-H23 97°; hydrogen bond N1-H···O11 2.18 Å", "relative_energy_kj_per_mol": 10.6}

CC(=O)N[C@H]1C=CC2=CC=C[C@H]21

{"conformer": "1", "shape": "C1-C2-N4-C5 172°; C2-N4-C5-C6 167°", "relative_energy_kj_per_mol": 0.0}
{"conformer": "2", "shape": "C1-C2-N4-C5 -179°; C2-N4-C5-C6 73°", "relative_energy_kj_per_mol": 2.2}
{"conformer": "3", "shape": "C1-C2-N4-C5 -16°; C2-N4-C5-C6 163°", "relative_energy_kj_per_mol": 14.2}
{"conformer": "4", "shape": "C1-C2-N4-C5 13°; C2-N4-C5-C6 85°", "relative_energy_kj_per_mol": 16.8}
{"conformer": "5", "shape": "C1-C2-N4-C5 -176°; C2-N4-C5-C6 -60°", "relative_energy_kj_per_mol": 23.2}

CCc1nccc([S@](C)=O)n1

{"conformer": "1", "shape": "C1-C2-C3-N4 -83°; C6-C7-S8-C9 118°", "relative_energy_kj_per_mol": 0.0}
{"conformer": "2", "shape": "C1-C2-C3-N4 86°; C6-C7-S8-C9 118°", "relative_energy_kj_per_mol": 0.0}
{"conformer": "3", "shape": "C1-C2-C3-N4 -89°; C6-C7-S8-C9 119°", "relative_energy_kj_per_mol": 0.0}